Calculated bond lengths and angles (isolated molecules, atoms numbered as in the SMILES, hydrogens last)

CP(C)/C=C/OCB(O)O:

bond: length (Å)
- C1-P2: 1.839
- P2-C3: 1.839
- P2-C4: 1.805
- C4=C5: 1.339
- C5-O6: 1.351
- O6-C7: 1.430
- C7-B8: 1.580
- B8-O9: 1.356
- B8-O10: 1.357
- C1-H11: 1.091
- C1-H12: 1.089
- C1-H13: 1.090
- C3-H14: 1.089
- C3-H15: 1.090
- C3-H16: 1.091
- C4-H17: 1.085
- C5-H18: 1.082
- C7-H19: 1.094
- C7-H20: 1.094
- O9-H21: 0.961
- O10-H22: 0.959

angle: value (degrees)
- C1-P2-C3: 98.3
- C1-P2-C4: 99.7
- C3-P2-C4: 99.6
- P2-C4-C5: 118.9
- C4-C5-O6: 127.9
- C5-O6-C7: 116.9
- O6-C7-B8: 107.7
- C7-B8-O9: 121.3
- C7-B8-O10: 118.2
- O9-B8-O10: 120.6

NC(=O)c1ccc(-c2ccc([N+](=O)[O-])cc2)o1:

bond: length (Å)
- N1-C2: 1.355
- C2=O3: 1.216
- C2-C4: 1.474
- C4:C5: 1.358
- C5:C6: 1.422
- C6:C7: 1.366
- C7-C8: 1.453
- C8:C9: 1.398
- C9:C10: 1.386
- C10:C11: 1.385
- C11-N12: 1.466
- N12=O13: 1.222
- N12-O14: 1.222
- C11:C15: 1.387
- C15:C16: 1.384
- C7:O17: 1.362
- O17:C4: 1.365
- C16:C8: 1.400
- N1-H18: 1.003
- N1-H19: 1.001
- C5-H20: 1.075
- C6-H21: 1.075
- C9-H22: 1.079
- C10-H23: 1.078
- C15-H24: 1.078
- C16-H25: 1.080

angle: value (degrees)
- N1-C2-O3: 124.0
- N1-C2-C4: 115.3
- O3-C2-C4: 120.7
- C2-C4-C5: 130.5
- C2-C4-O17: 119.0
- C5-C4-O17: 110.5
- C4-C5-C6: 106.1
- C5-C6-C7: 106.7
- C6-C7-C8: 133.1
- C6-C7-O17: 109.7
- C8-C7-O17: 117.2
- C7-C8-C9: 120.8
- C7-C8-C16: 119.9
- C9-C8-C16: 119.3

CS(=O)(=O)CC(N)(O)O:

bond: length (Å)
- C1-S2: 1.761
- S2=O3: 1.443
- S2=O4: 1.432
- S2-C5: 1.784
- C5-C6: 1.537
- C6-N7: 1.436
- C6-O8: 1.385
- C6-O9: 1.405
- C1-H10: 1.084
- C1-H11: 1.086
- C1-H12: 1.088
- C5-H13: 1.089
- C5-H14: 1.089
- N7-H15: 1.010
- N7-H16: 1.009
- O8-H17: 0.969
- O9-H18: 0.963

angle: value (degrees)
- C1-S2-O3: 108.0
- C1-S2-O4: 108.2
- C1-S2-C5: 106.0
- O3-S2-O4: 119.4
- O3-S2-C5: 107.4
- O4-S2-C5: 107.0
- S2-C5-C6: 116.3
- C5-C6-N7: 113.5
- C5-C6-O8: 111.7
- C5-C6-O9: 105.6
- N7-C6-O8: 104.9
- N7-C6-O9: 108.5
- O8-C6-O9: 112.8

C[S@](=O)[C@H]1CC[C@H](c2ccc(N)cc2)C1:

bond: length (Å)
- C1-S2: 1.796
- S2=O3: 1.486
- S2-C4: 1.816
- C4-C5: 1.542
- C5-C6: 1.529
- C6-C7: 1.531
- C7-C8: 1.503
- C8:C9: 1.396
- C9:C10: 1.387
- C10:C11: 1.396
- C11-N12: 1.400
- C11:C13: 1.394
- C13:C14: 1.390
- C7-C15: 1.534
- C15-C4: 1.542
- C14:C8: 1.393
- C1-H16: 1.089
- C1-H17: 1.087
- C1-H18: 1.088
- C4-H19: 1.091
- C5-H20: 1.088
- C5-H21: 1.092
- C6-H22: 1.089
- C6-H23: 1.093
- C7-H24: 1.093
- C9-H25: 1.083
- C10-H26: 1.083
- N12-H27: 1.007
- N12-H28: 1.007
- C13-H29: 1.083
- C14-H30: 1.083
- C15-H31: 1.091
- C15-H32: 1.091

angle: value (degrees)
- C1-S2-O3: 106.3
- C1-S2-C4: 97.5
- O3-S2-C4: 107.0
- S2-C4-C5: 112.3
- S2-C4-C15: 108.4
- C5-C4-C15: 106.1
- C4-C5-C6: 104.9
- C5-C6-C7: 103.3
- C6-C7-C8: 115.3
- C6-C7-C15: 101.9
- C8-C7-C15: 115.0
- C7-C8-C9: 121.7
- C7-C8-C14: 120.8
- C9-C8-C14: 117.4

C[S@](=O)[C@H]1CC[C@@H](c2ccc(N)cc2)C1:

bond: length (Å)
- C1-S2: 1.796
- S2=O3: 1.486
- S2-C4: 1.813
- C4-C5: 1.546
- C5-C6: 1.533
- C6-C7: 1.532
- C7-C8: 1.503
- C8:C9: 1.397
- C9:C10: 1.387
- C10:C11: 1.397
- C11-N12: 1.399
- C11:C13: 1.393
- C13:C14: 1.390
- C7-C15: 1.532
- C15-C4: 1.534
- C14:C8: 1.392
- C1-H16: 1.088
- C1-H17: 1.087
- C1-H18: 1.089
- C4-H19: 1.092
- C5-H20: 1.089
- C5-H21: 1.089
- C6-H22: 1.091
- C6-H23: 1.089
- C7-H24: 1.095
- C9-H25: 1.083
- C10-H26: 1.083
- N12-H27: 1.006
- N12-H28: 1.006
- C13-H29: 1.083
- C14-H30: 1.083
- C15-H31: 1.089
- C15-H32: 1.093

angle: value (degrees)
- C1-S2-O3: 106.4
- C1-S2-C4: 97.4
- O3-S2-C4: 106.7
- S2-C4-C5: 113.0
- S2-C4-C15: 108.9
- C5-C4-C15: 106.1
- C4-C5-C6: 105.3
- C5-C6-C7: 104.6
- C6-C7-C8: 115.4
- C6-C7-C15: 101.6
- C8-C7-C15: 114.8
- C7-C8-C9: 121.5
- C7-C8-C14: 121.0
- C9-C8-C14: 117.5

C[S@](=O)[C@@H]1CC[C@@H](c2ccc(N)cc2)C1:

bond: length (Å)
- C1-S2: 1.796
- S2=O3: 1.486
- S2-C4: 1.814
- C4-C5: 1.541
- C5-C6: 1.525
- C6-C7: 1.531
- C7-C8: 1.503
- C8:C9: 1.393
- C9:C10: 1.390
- C10:C11: 1.393
- C11-N12: 1.399
- C11:C13: 1.397
- C13:C14: 1.387
- C7-C15: 1.539
- C15-C4: 1.542
- C14:C8: 1.397
- C1-H16: 1.087
- C1-H17: 1.089
- C1-H18: 1.088
- C4-H19: 1.091
- C5-H20: 1.088
- C5-H21: 1.093
- C6-H22: 1.089
- C6-H23: 1.093
- C7-H24: 1.093
- C9-H25: 1.083
- C10-H26: 1.083
- N12-H27: 1.006
- N12-H28: 1.006
- C13-H29: 1.083
- C14-H30: 1.083
- C15-H31: 1.090
- C15-H32: 1.090

angle: value (degrees)
- C1-S2-O3: 106.4
- C1-S2-C4: 97.5
- O3-S2-C4: 106.6
- S2-C4-C5: 108.9
- S2-C4-C15: 112.7
- C5-C4-C15: 106.2
- C4-C5-C6: 104.0
- C5-C6-C7: 102.7
- C6-C7-C8: 115.4
- C6-C7-C15: 103.0
- C8-C7-C15: 114.6
- C7-C8-C9: 121.0
- C7-C8-C14: 121.5
- C9-C8-C14: 117.4